Geometry, calculated (isolated molecules, Å, at the energy minimum):

32
C14H14N2O2
H -0.989 -2.306 -0.211
C -0.797 -1.860 0.757
H 1.971 2.211 -1.263
N -2.396 -2.736 5.226
O -0.230 -0.176 -3.816
O 2.409 -2.050 -0.607
H 1.551 1.904 -2.954
H -1.618 2.199 -0.032
H -0.861 2.073 -2.404
H -0.677 3.626 -0.473
C 1.582 -1.317 -1.081
C -0.174 0.334 -1.426
C -1.190 -1.807 3.128
N 1.198 -1.298 -2.409
C -1.856 -2.323 4.289
C -0.153 1.858 -1.600
H 1.615 -1.898 -3.103
C -0.295 -0.745 3.254
H 0.054 2.357 0.501
H 1.499 0.514 -0.041
H 1.041 0.572 2.226
H -2.125 -3.198 1.786
H 1.165 3.450 -2.208
C 0.775 -0.240 -0.355
H -0.104 -0.318 4.228
H -1.201 0.031 -1.206
C 0.216 -0.371 -2.715
C 0.343 -0.248 2.126
C 0.096 -0.793 0.869
C -0.629 2.547 -0.328
C -1.438 -2.369 1.874
C 1.214 2.377 -2.031

Structure: CC(C)[C@H]1C(=O)NC(=O)[C@@H]1c1ccc(C#N)cc1